## Calculated bond lengths and angles (isolated molecules, atoms numbered as in the SMILES, hydrogens last)

### CC(=O)Nc1ccc(C(=O)N[C@@]2(F)CCC[C@@H]2N)nc1

bond     length (Å)
C1-C2    1.509
C2=O3    1.213
C2-N4    1.374
N4-C5    1.401
C5:C6    1.395
C6:C7    1.381
C7:C8    1.390
C8-C9    1.502
C9=O10   1.218
C9-N11   1.358
N11-C12  1.414
C12-F13  1.415
C12-C14  1.519
C14-C15  1.551
C15-C16  1.539
C16-C17  1.528
C17-N18  1.449
C8:N19   1.332
N19:C20  1.333
C20:C5   1.400
C17-C12  1.525

angle      value (degrees)
C1-C2-O3   122.3
C1-C2-N4   114.2
O3-C2-N4   123.5
C2-N4-C5   128.2
N4-C5-C6   117.8
N4-C5-C20  123.9
C6-C5-C20  118.3
C5-C6-C7   119.4
C6-C7-C8   118.2
C7-C8-C9   119.0
C7-C8-N19  123.0
C9-C8-N19  118.0
C8-C9-O10  121.2
C8-C9-N11  113.7

### CC(=O)Nc1ccc([C@@H](C#C[C@H]2C[C@H]2F)P(C)C)c(N)c1

bond     length (Å)
C1-C2    1.511
C2=O3    1.216
C2-N4    1.368
N4-C5    1.407
C5:C6    1.396
C6:C7    1.386
C7:C8    1.392
C8-C9    1.513
C9-C10   1.454
C10#C11  1.208
C11-C12  1.437
C12-C13  1.527
C13-C14  1.481
C14-F15  1.363
C9-P16   1.884
P16-C17  1.832
P16-C18  1.830
C8:C19   1.404
C19-N20  1.399
C19:C21  1.397
C21:C5   1.390
C14-C12  1.503

angle      value (degrees)
C1-C2-O3   121.9
C1-C2-N4   114.0
O3-C2-N4   124.1
C2-N4-C5   128.9
N4-C5-C6   117.1
N4-C5-C21  123.0
C6-C5-C21  119.8
C5-C6-C7   119.6
C6-C7-C8   121.6
C7-C8-C9   121.9
C7-C8-C19  118.3
C9-C8-C19  119.8
C8-C9-C10  113.9
C8-C9-P16  109.1

### CC(=O)Nc1ccc(C(C)(C)C)c(C(C)C)n1

bond     length (Å)
C1-C2    1.509
C2=O3    1.216
C2-N4    1.369
N4-C5    1.400
C5:C6    1.389
C6:C7    1.384
C7:C8    1.398
C8-C9    1.534
C9-C10   1.532
C9-C11   1.536
C9-C12   1.536
C8:C13   1.411
C13-C14  1.518
C14-C15  1.528
C14-C16  1.527
C13:N17  1.339
N17:C5   1.327

angle      value (degrees)
C1-C2-O3   121.8
C1-C2-N4   114.4
O3-C2-N4   123.8
C2-N4-C5   128.5
N4-C5-C6   124.4
N4-C5-N17  112.9
C6-C5-N17  122.7
C5-C6-C7   116.6
C6-C7-C8   122.7
C7-C8-C9   120.1
C7-C8-C13  115.5
C9-C8-C13  124.4
C8-C9-C10  111.4
C8-C9-C11  110.9